Computed tautomers (isolated molecules, 298.15 K, machine-learned potential, ±2 kJ/mol):

tautomer A: tautomer B; ΔH (A to B) (kJ/mol); ΔG (A to B) (kJ/mol); B at equilibrium (%)
C=C(O)SCc1ccccc1: CC(=O)SCc1ccccc1; -86.6; -88.7; >99
C=C(O)c1ccccc1C#N: CC(=O)c1ccccc1C#N; -47.3; -47.4; >99
C=C(O)NC1CCCCC1N=C(C)O: CC(=O)NC1CCCCC1NC(C)=O; -169.7; -173.4; >99
CC(=O)NC1CCCCC1N=C(C)O: CC(=O)NC1CCCCC1NC(C)=O; -64.3; -65.4; >99
CC(O)=NC1CCCCC1N=C(C)O: CC(=O)NC1CCCCC1NC(C)=O; -106.5; -111.6; >99
C=C(O)NC1CCCCC1NC(=C)O: CC(=O)NC1CCCCC1NC(C)=O; -231.6; -236.9; >99
CC(O)=CCCCC#N: CC(=O)CCCCC#N; -39.6; -39.1; >99
C=C(O)CCCCC#N: CC(=O)CCCCC#N; -51.4; -50.9; >99
C#CCOC(O)=CCCO: C#CCOC(=O)CCCO; -99.4; -101.4; >99
O=[N+]([O-])C=C(O)Nc1ccccc1: O=C(C[N+](=O)[O-])Nc1ccccc1; -36.5; -39.6; >99
[O-][N+](O)=CC(O)=Nc1ccccc1: O=C(C[N+](=O)[O-])Nc1ccccc1; -81.8; -82.6; >99
[O-][N+](O)=C=C(O)Nc1ccccc1: O=C(C[N+](=O)[O-])Nc1ccccc1; -226.3; -225.6; >99
O=[N+]([O-])CC(O)=Nc1ccccc1: O=C(C[N+](=O)[O-])Nc1ccccc1; -50.5; -51.2; >99
O=C(O)C=C(O)NCC(F)(F)F: O=C(O)CC(=O)NCC(F)(F)F; -33.4; -38.1; >99
O=C(C=C(O)O)NCC(F)(F)F: O=C(O)CC(=O)NCC(F)(F)F; -36.1; -40.4; >99
OC(O)=CC(O)=NCC(F)(F)F: O=C(O)CC(=O)NCC(F)(F)F; -94.3; -98.5; >99
O=C(O)CC(O)=NCC(F)(F)F: O=C(O)CC(=O)NCC(F)(F)F; -51.1; -53.1; >99
OC1=C(C2CO2)CCO1: O=C1OCCC1C1CO1; -86.0; -84.9; >99
CC(=O)N=c1[nH]c(Cl)cs1: CC(=O)Nc1nc(Cl)cs1; -37.4; -38.5; >99
C=C(O)Nc1nc(Cl)cs1: CC(=O)Nc1nc(Cl)cs1; -99.3; -101.1; >99
C=C(O)N=c1[nH]c(Cl)cs1: CC(=O)Nc1nc(Cl)cs1; -134.7; -136.1; >99
CC(O)=Nc1nc(Cl)cs1: CC(=O)Nc1nc(Cl)cs1; -20.8; -24.0; >99
C=C(O)OC(O)C(O)Cc1cccs1: CC(=O)OC(O)C(O)Cc1cccs1; -118.1; -118.9; >99
O=c1ccc(Br)n[nH]1: Oc1ccc(Br)nn1; 21.2; 21.7; <1
CN(C)C(N)=C(O)OCS: CN(C)C(N)C(=O)OCS; -92.0; -88.3; >99
CN(C)C(=N)C(O)OCS: CN(C)C(N)C(=O)OCS; -47.2; -45.0; >99